Calculated reaction enthalpies from bond strengths (isolated molecules, 298.15 K, bond dissociation enthalpies in kJ/mol, ±2 kJ/mol):

CS(=O)(=O)C=C=CC(F)F + F -> CS(=O)(=O)C=C=CF + FCF; broken C-C in CS(=O)(=O)C=C=CC(F)F 347, F-H in F 570; formed C-F in CS(=O)(=O)C=C=CF 406, C-H in FCF 425; ΔH 917 - 831 = 86 kJ/mol